**Electron affinities of radicals, calculated (isolated molecules, 298.15 K, machine-learned potential, ±2 kJ/mol)**

| radical | anion | electron affinity (kJ/mol) |
| --- | --- | --- |
| CC(=O)[CH]Oc1cccc(CO)c1 | CC(=O)[CH-]Oc1cccc(CO)c1 | 200 |
| [CH2]C(=O)COc1cccc(CO)c1 | [CH2-]C(=O)COc1cccc(CO)c1 | 220 |
| Cc1ccc(C([NH])(C#N)CC(F)F)cc1 | Cc1ccc(C([NH-])(C#N)CC(F)F)cc1 | 222 |
| CC(=O)COc1cccc(C[O])c1 | CC(=O)COc1cccc(C[O-])c1 | 222 |
| CN(C)C1=Cc2cccc(C(F)(F)F)c2[N]1 | CN(C)c1cc2cccc(C(F)(F)F)c2[n-]1 | 240 |